Electron affinities of radicals (calculated, gas phase, 298.15 K, from a machine-learned potential, ±0.5 kcal/mol)

radical	anion	electron affinity (kcal/mol)
[CH2]C(=O)Oc1c[nH]c(C#N)n1	[CH2-]C(=O)Oc1c[nH]c(C#N)n1	56.1
CC(=O)OC1=C[N]C(C#N)=N1	CC(=O)Oc1c[n-]c(C#N)n1	83.4
[CH2]C(=O)Oc1c[nH]c(C(C)(C)C)n1	[CH2-]C(=O)Oc1c[nH]c(C(C)(C)C)n1	44.5
CC(=O)OC1=C[N]C(C(C)(C)C)=N1	CC(=O)Oc1c[n-]c(C(C)(C)C)n1	63.6
[CH2]C(=O)Oc1c[nH]c(C(C)=O)n1	[CH2-]C(=O)Oc1c[nH]c(C(C)=O)n1	52.7
CC(=O)OC1=C[N]C(C(C)=O)=N1	CC(=O)Oc1c[n-]c(C(C)=O)n1	77.7
[CH2]C(=O)c1nc(OC(C)=O)c[nH]1	[CH2-]C(=O)c1nc(OC(C)=O)c[nH]1	55.5
[CH2]C(=O)Oc1c[nH]c(C(F)(F)F)n1	[CH2-]C(=O)Oc1c[nH]c(C(F)(F)F)n1	52.9
CC(=O)OC1=C[N]C(C(F)(F)F)=N1	CC(=O)Oc1c[n-]c(C(F)(F)F)n1	80.7
[CH2]C(=O)Oc1c[nH]c(C)n1	[CH2-]C(=O)Oc1c[nH]c(C)n1	43.9
CC(=O)OC1=C[N]C(C)=N1	CC(=O)Oc1c[n-]c(C)n1	61.5
[CH2]C(=O)Oc1c[nH]c(C2CC2)n1	[CH2-]C(=O)Oc1c[nH]c(C2CC2)n1	44.4
CC(=O)OC1=C[N]C(C2CC2)=N1	CC(=O)Oc1c[n-]c(C2CC2)n1	60.5
[CH2]C(=O)Oc1c[nH]c(CN)n1	[CH2-]C(=O)Oc1c[nH]c(CN)n1	44.4
CC(=O)OC1=C[N]C(CN)=N1	CC(=O)Oc1c[n-]c(CN)n1	65.8
[CH2]C(=O)Oc1c[nH]c(Cc2ccccc2)n1	[CH2-]C(=O)Oc1c[nH]c(Cc2ccccc2)n1	45.0
CC(=O)OC1=C[N]C(Cc2ccccc2)=N1	CC(=O)Oc1c[n-]c(Cc2ccccc2)n1	65.8
[CH2]C(=O)Oc1c[nH]c(N(C)C)n1	[CH2-]C(=O)Oc1c[nH]c(N(C)C)n1	43.4
CC(=O)OC1=C[N]C(N(C)C)=N1	CC(=O)Oc1c[n-]c(N(C)C)n1	48.3
[CH2]C(=O)Oc1c[nH]c(N)n1	[CH2-]C(=O)Oc1c[nH]c(N)n1	44.0
CC(=O)OC1=C[N]C(N)=N1	CC(=O)Oc1c[n-]c(N)n1	50.8
CC(=O)Oc1c[nH]c([NH])n1	CC(=O)Oc1c[nH]c([NH-])n1	41.8
[CH2]C(=O)Oc1c[nH]c(O)n1	[CH2-]C(=O)Oc1c[nH]c(O)n1	45.7
CC(=O)OC1=C[N]C(O)=N1	CC(=O)Oc1c[n-]c(O)n1	58.9
CC(=O)Oc1c[nH]c([O])n1	CC(=O)Oc1c[nH]c([O-])n1	53.6
[CH2]C(=O)Oc1c[nH]c(OC(C)=O)n1	[CH2-]C(=O)Oc1c[nH]c(OC(C)=O)n1	46.9
CC(=O)OC1=C[N]C(OC(C)=O)=N1	CC(=O)Oc1c[n-]c(OC(C)=O)n1	72.3
[CH2]C(=O)Oc1nc(OC(C)=O)c[nH]1	[CH2-]C(=O)Oc1nc(OC(C)=O)c[nH]1	61.4